Electron affinities of radicals (calculated, gas phase, 298.15 K, ±0.02 eV)

| radical | anion | electron affinity (eV) |
| --- | --- | --- |
| C#CC1CC[C](C#N)N1 | C#CC1CC[C-](C#N)N1 | 0.941 |
| N#C[C]1C=CC=CC=C1 | N#C[C-]1C=CC=CC=C1 | 1.474 |
| C#CC1CCC(C#N)[N]1 | C#CC1CCC(C#N)[N-]1 | 1.871 |
| CSCC#CC[S] | CSCC#CC[S-] | 2.428 |
| [C]#CC1CCC(C#N)N1 | [C-]#CC1CCC(C#N)N1 | 3.490 |